# Effects of one substituent (computed, gas phase)

## Length of the C=O bond

substituent,molecule,length of the C=O bond (Å)
acetoxy,CC(=O)OCOC(=O)CON=O,1.196
carboxy,O=NOCC(=O)OCC(=O)O,1.197
ethynyl,C#CCOC(=O)CON=O,1.199
aminomethyl,NCCOC(=O)CON=O,1.199
H,COC(=O)CON=O,1.199
ethyl,CCCOC(=O)CON=O,1.200
carbamoyl,NC(=O)COC(=O)CON=O,1.200
methoxy,COCOC(=O)CON=O,1.200

substituent,molecule,length of the C=O bond (Å)
bromo,CN(CBr)C(=O)CC(C)(C)C,1.214
chloro,CN(CCl)C(=O)CC(C)(C)C,1.215
nitro,CN(C[N+](=O)[O-])C(=O)CC(C)(C)C,1.215
acetoxy,CC(=O)OCN(C)C(=O)CC(C)(C)C,1.218
trifluoromethyl,CN(CC(F)(F)F)C(=O)CC(C)(C)C,1.218
ethyl,CCCN(C)C(=O)CC(C)(C)C,1.223
carboxy,CN(CC(=O)O)C(=O)CC(C)(C)C,1.223
formyl,CN(CC=O)C(=O)CC(C)(C)C,1.224
methoxycarbonyl,COC(=O)CN(C)C(=O)CC(C)(C)C,1.224
tert-butyl,CN(CC(C)(C)C)C(=O)CC(C)(C)C,1.224
2-hydroxyethyl,CN(CCCO)C(=O)CC(C)(C)C,1.224
aminomethyl,CN(CCN)C(=O)CC(C)(C)C,1.225
methylthio,CSCN(C)C(=O)CC(C)(C)C,1.225
vinyl,C=CCN(C)C(=O)CC(C)(C)C,1.226
hydroxy,CN(CO)C(=O)CC(C)(C)C,1.226
acetyl,CC(=O)CN(C)C(=O)CC(C)(C)C,1.226
methyl,CCN(C)C(=O)CC(C)(C)C,1.226
cyclopropyl,CN(CC1CC1)C(=O)CC(C)(C)C,1.226
amino,CN(CN)C(=O)CC(C)(C)C,1.228
carbamoyl,CN(CC(N)=O)C(=O)CC(C)(C)C,1.232

## Length of the O-Si bond

substituent,molecule,length of the O-Si bond (Å)
dimethylamino,CC#C[SiH2]OCN(C)C,1.630
H,CC#C[SiH2]OC,1.631
trimethylsilyl,CC#C[SiH2]OC[Si](C)(C)C,1.633
amino,CC#C[SiH2]OCN,1.634
methoxymethyl,CC#C[SiH2]OCCOC,1.637
acetamido,CC#C[SiH2]OCNC(C)=O,1.642